Isomers (calculated, gas phase, 298.15 K, from a machine-learned potential, ±0.3 kcal/mol)

C16H33N3O3Si:

{"isomer": "CCO[C@H]1CCCN[C@@H]1N(C(=O)N[C@H]1CCCOC1)[Si](C)(C)C", "enthalpy_above_the_lowest_of_these_kcal_per_mol": 0.0}
{"isomer": "CCO[C@H]1CCCN[C@H]1N(C(=O)N[C@H]1CCCOC1)[Si](C)(C)C", "enthalpy_above_the_lowest_of_these_kcal_per_mol": 1.4}
{"isomer": "CCO[C@H]1CCCN[C@@H]1N(C(=O)N[C@@H]1CCCOC1)[Si](C)(C)C", "enthalpy_above_the_lowest_of_these_kcal_per_mol": 1.5}
{"isomer": "CCO[C@H]1CCCN[C@H]1N(C(=O)N[C@@H]1CCCOC1)[Si](C)(C)C", "enthalpy_above_the_lowest_of_these_kcal_per_mol": 5.4}

C8H10O3:

{"isomer": "CC#C/C=C\\OCC(=O)OC", "enthalpy_above_the_lowest_of_these_kcal_per_mol": 0.0}
{"isomer": "CC#C/C=C/OCC(=O)OC", "enthalpy_above_the_lowest_of_these_kcal_per_mol": 1.0}